Computed conformers (isolated molecules, atoms numbered as in the SMILES, hydrogens last, ±0.4 kJ/mol):

C=C(/C=C\[C@H]1CO1)c1ccccc1:

conformer: shape, relative energy (kJ/mol)
- 1: C1-C2-C3-C4 -44°; C3-C4-C5-C6 139°; C1-C2-C8-C9 -33°, 0.0
- 2: C1-C2-C3-C4 -154°; C3-C4-C5-C6 160°; C1-C2-C8-C9 45°, 2.3
- 3: C1-C2-C3-C4 -157°; C3-C4-C5-C6 59°; C1-C2-C8-C9 -129°, 6.1
- 4: C1-C2-C3-C4 45°; C3-C4-C5-C6 55°; C1-C2-C8-C9 -146°, 7.9

CS[C@H]1CSCN[C@H]1C(=O)O:

- 1: C1-S2-C3-C4 136°; N7-C8-C9-O10 162°; C8-C9-O11-H22 4°; S2 on C3 axial; C9 on C8 equatorial; hydrogen bond O11-H···N7 1.96 Å, 0.0
- 2: C1-S2-C3-C4 132°; N7-C8-C9-O10 -179°; C8-C9-O11-H22 179°; S2 on C3 axial; C9 on C8 equatorial, 10.6
- 3: C1-S2-C3-C4 171°; N7-C8-C9-O10 62°; C8-C9-O11-H22 -179°; S2 on C3 equatorial; C9 on C8 axial, 12.8
- 4: C1-S2-C3-C4 66°; N7-C8-C9-O10 14°; C8-C9-O11-H22 -177°; S2 on C3 axial; C9 on C8 equatorial, 15.5
- 5: C1-S2-C3-C4 -33°; N7-C8-C9-O10 81°; C8-C9-O11-H22 176°; S2 on C3 equatorial; C9 on C8 axial, 17.0

CS[C@H]1CSCN[C@@H]1C(=O)O:

- 1: C1-S2-C3-C4 -75°; N7-C8-C9-O10 120°; C8-C9-O11-H22 180°; S2 on C3 equatorial; C9 on C8 equatorial, 0.0
- 2: C1-S2-C3-C4 77°; N7-C8-C9-O10 115°; C8-C9-O11-H22 178°; S2 on C3 equatorial; C9 on C8 equatorial, 3.3
- 3: C1-S2-C3-C4 156°; N7-C8-C9-O10 122°; C8-C9-O11-H22 178°; S2 on C3 equatorial; C9 on C8 equatorial, 5.0
- 4: C1-S2-C3-C4 127°; N7-C8-C9-O10 -137°; C8-C9-O11-H22 -11°; S2 on C3 equatorial; C9 on C8 equatorial; hydrogen bond O11-H···N7 2.05 Å, 9.6
- 5: C1-S2-C3-C4 90°; N7-C8-C9-O10 90°; C8-C9-O11-H22 177°; S2 on C3 equatorial; C9 on C8 equatorial, 17.7

Cc1nnc(S(N)(=O)=O)s1:

- 1: N4-C5-S6-N7 -2°; C5-S6-N7-H14 65°, 0.0
- 2: N4-C5-S6-N7 17°; C5-S6-N7-H14 67°, 0.1
- 3: N4-C5-S6-N7 58°; C5-S6-N7-H14 -106°, 9.1